Computed enthalpies of isomers (isolated molecules, 298.15 K):

**C10H12OS2 (±1 kJ/mol)**

isomer: enthalpy above the lowest of these (kJ/mol)
C[S@](=O)/C=C/[C@@H]1C[C@H]1c1cccs1: 0.0
C[S@](=O)/C=C/[C@H]1C[C@@H]1c1cccs1: 0.2
C[S@](=O)/C=C/[C@@H]1C[C@@H]1c1cccs1: 1.3
C[S@](=O)/C=C\[C@H]1C[C@H]1c1cccs1: 10.8

**C8H10N2O (±0.9 kJ/mol)**

CCc1ncccc1/C=N/O: 0.0
CCc1ncccc1/C=N\O: 9.5

**C6H9NO4 (±0.9 kJ/mol)**

C=C(CO)CO/C=C/[N+](=O)[O-]: 0.0
C=C(CO)CO/C=C\[N+](=O)[O-]: 10.2

**C15H20F3N3O2 (±1.4 kJ/mol)**

O=C(Nc1ccno1)[C@H]1CCC[C@H]2C[C@@H](C(F)(F)F)NC[C@@H]2C1: 0.0
O=C(Nc1ccno1)[C@H]1CCC[C@@H]2C[C@H](C(F)(F)F)NC[C@@H]2C1: 7.9
O=C(Nc1ccno1)[C@H]1CCC[C@@H]2C[C@@H](C(F)(F)F)NC[C@H]2C1: 8.3
O=C(Nc1ccno1)[C@H]1CCC[C@H]2C[C@H](C(F)(F)F)NC[C@H]2C1: 14.8

**C11H19NO2Si (±3 kJ/mol)**

CN(Cc1ccco1)C(=O)C[Si](C)(C)C: 0.0
CO/C(C[Si](C)(C)C)=N/Cc1ccco1: 72.1

**C6H11N3 (±0.8 kJ/mol)**

CN(/C=C/C#N)CCN: 0.0
CN(/C=C\C#N)CCN: 0.8